Calculated bond dissociation enthalpy by substituent (gas phase, 298.15 K, machine-learned potential, ±2 kJ/mol)

substituent	molecule	product	bond dissociation enthalpy (kJ/mol)
acetyl	CC(=O)CC(=O)c1cccc(C2CC2)c1	CC(=O)CC(=O)c1cc[c]c(C2CC2)c1 + [H]	467.1
methoxy	COCC(=O)c1cccc(C2CC2)c1	COCC(=O)c1cc[c]c(C2CC2)c1 + [H]	469.0
cyclopropyl	O=C(CC1CC1)c1cccc(C2CC2)c1	O=C(CC1CC1)c1cc[c]c(C2CC2)c1 + [H]	469.2
methoxycarbonyl	COC(=O)CC(=O)c1cccc(C2CC2)c1	COC(=O)CC(=O)c1cc[c]c(C2CC2)c1 + [H]	469.2
isopropyl	CC(C)CC(=O)c1cccc(C2CC2)c1	CC(C)CC(=O)c1cc[c]c(C2CC2)c1 + [H]	469.4
formyl	O=CCC(=O)c1cccc(C2CC2)c1	O=CCC(=O)c1cc[c]c(C2CC2)c1 + [H]	469.6
carboxy	O=C(O)CC(=O)c1cccc(C2CC2)c1	O=C(O)CC(=O)c1cc[c]c(C2CC2)c1 + [H]	469.8
fluoro	O=C(CF)c1cccc(C2CC2)c1	O=C(CF)c1cc[c]c(C2CC2)c1 + [H]	470.1
ethynyl	C#CCC(=O)c1cccc(C2CC2)c1	C#CCC(=O)c1cc[c]c(C2CC2)c1 + [H]	470.2
tert-butyl	CC(C)(C)CC(=O)c1cccc(C2CC2)c1	CC(C)(C)CC(=O)c1cc[c]c(C2CC2)c1 + [H]	470.2
H	CC(=O)c1cccc(C2CC2)c1	CC(=O)c1cc[c]c(C2CC2)c1 + [H]	470.2
methyl	CCC(=O)c1cccc(C2CC2)c1	CCC(=O)c1cc[c]c(C2CC2)c1 + [H]	470.2
amino	NCC(=O)c1cccc(C2CC2)c1	NCC(=O)c1cc[c]c(C2CC2)c1 + [H]	470.3
acetamido	CC(=O)NCC(=O)c1cccc(C2CC2)c1	CC(=O)NCC(=O)c1cc[c]c(C2CC2)c1 + [H]	470.4
hydroxy	O=C(CO)c1cccc(C2CC2)c1	O=C(CO)c1cc[c]c(C2CC2)c1 + [H]	470.5
chloro	O=C(CCl)c1cccc(C2CC2)c1	O=C(CCl)c1cc[c]c(C2CC2)c1 + [H]	470.7
dimethylamino	CN(C)CC(=O)c1cccc(C2CC2)c1	CN(C)CC(=O)c1cc[c]c(C2CC2)c1 + [H]	471.5
phenyl	O=C(Cc1ccccc1)c1cccc(C2CC2)c1	O=C(Cc1ccccc1)c1cc[c]c(C2CC2)c1 + [H]	472.1
methylthio	CSCC(=O)c1cccc(C2CC2)c1	CSCC(=O)c1cc[c]c(C2CC2)c1 + [H]	472.2
vinyl	C=CCC(=O)c1cccc(C2CC2)c1	C=CCC(=O)c1cc[c]c(C2CC2)c1 + [H]	472.4

substituent	molecule	product	bond dissociation enthalpy (kJ/mol)
formyl	CC#CCC(=O)N(C)CC=O	CC#CCC(=O)N(C)[CH]C=O + [H]	344.0
chloromethyl	CC#CCC(=O)N(C)CCCl	CC#CCC(=O)N(C)[CH]CCl + [H]	387.1
hydroxy	CC#CCC(=O)N(C)CO	CC#CCC(=O)N(C)[CH]O + [H]	387.1
cyclobutyl	CC#CCC(=O)N(C)CC1CCC1	CC#CCC(=O)N(C)[CH]C1CCC1 + [H]	390.0
H	CC#CCC(=O)N(C)C	[CH2]N(C)C(=O)CC#CC + [H]	391.4
hydroxymethyl	CC#CCC(=O)N(C)CCO	CC#CCC(=O)N(C)[CH]CO + [H]	395.9
phenoxy	CC#CCC(=O)N(C)COc1ccccc1	CC#CCC(=O)N(C)[CH]Oc1ccccc1 + [H]	407.0
fluoro	CC#CCC(=O)N(C)CF	CC#CCC(=O)N(C)[CH]F + [H]	413.7
2-hydroxyethyl	CC#CCC(=O)N(C)CCCO	CC#CCC(=O)N(C)[CH]CCO + [H]	414.5